## Effects of one substituent, calculated (gas phase, 298.15 K, ±0.6 kcal/mol)

### Bond dissociation enthalpy

{"substituent": "cyclopropyl", "molecule": "COC(=O)CC(C(=O)O)C1CC1", "product": "COC(=O)CC(C([O])=O)C1CC1 + [H]", "bond_dissociation_enthalpy_kcal_per_mol": 109.2}
{"substituent": "tert-butyl", "molecule": "COC(=O)CC(C(=O)O)C(C)(C)C", "product": "COC(=O)CC(C([O])=O)C(C)(C)C + [H]", "bond_dissociation_enthalpy_kcal_per_mol": 109.6}
{"substituent": "methyl", "molecule": "COC(=O)CC(C)C(=O)O", "product": "COC(=O)CC(C)C([O])=O + [H]", "bond_dissociation_enthalpy_kcal_per_mol": 110.3}
{"substituent": "acetoxy", "molecule": "COC(=O)CC(OC(C)=O)C(=O)O", "product": "COC(=O)CC(OC(C)=O)C([O])=O + [H]", "bond_dissociation_enthalpy_kcal_per_mol": 110.3}
{"substituent": "acetyl", "molecule": "COC(=O)CC(C(C)=O)C(=O)O", "product": "COC(=O)CC(C(C)=O)C([O])=O + [H]", "bond_dissociation_enthalpy_kcal_per_mol": 110.4}
{"substituent": "H", "molecule": "COC(=O)CCC(=O)O", "product": "COC(=O)CCC([O])=O + [H]", "bond_dissociation_enthalpy_kcal_per_mol": 110.5}
{"substituent": "methylsulfonyl", "molecule": "COC(=O)CC(C(=O)O)S(C)(=O)=O", "product": "COC(=O)CC(C([O])=O)S(C)(=O)=O + [H]", "bond_dissociation_enthalpy_kcal_per_mol": 111.4}
{"substituent": "difluoromethyl", "molecule": "COC(=O)CC(C(=O)O)C(F)F", "product": "COC(=O)CC(C([O])=O)C(F)F + [H]", "bond_dissociation_enthalpy_kcal_per_mol": 111.5}

### Deprotonation enthalpy

{"substituent": "2-hydroxyethyl", "molecule": "COc1ccc(CC(=O)CCCO)cc1", "product": "COc1ccc(CC(=O)[CH-]CCO)cc1", "deprotonation_enthalpy_kcal_per_mol": 350.9}
{"substituent": "silyl", "molecule": "COc1ccc(CC(=O)C[SiH3])cc1", "product": "COc1ccc(CC(=O)[CH-][SiH3])cc1", "deprotonation_enthalpy_kcal_per_mol": 350.9}
{"substituent": "bromo", "molecule": "COc1ccc(CC(=O)CBr)cc1", "product": "COc1ccc(CC(=O)[CH-]Br)cc1", "deprotonation_enthalpy_kcal_per_mol": 354.3}
{"substituent": "acetoxy", "molecule": "COc1ccc(CC(=O)COC(C)=O)cc1", "product": "COc1ccc(CC(=O)[CH-]OC(C)=O)cc1", "deprotonation_enthalpy_kcal_per_mol": 356.3}
{"substituent": "propargyl", "molecule": "C#CCCC(=O)Cc1ccc(OC)cc1", "product": "C#CC[CH-]C(=O)Cc1ccc(OC)cc1", "deprotonation_enthalpy_kcal_per_mol": 357.8}
{"substituent": "H", "molecule": "COc1ccc(CC(C)=O)cc1", "product": "[CH2-]C(=O)Cc1ccc(OC)cc1", "deprotonation_enthalpy_kcal_per_mol": 364.0}

{"substituent": "nitro", "molecule": "NCc1cccc(S(=O)(=O)NC[N+](=O)[O-])c1", "product": "NCc1cccc(S(=O)(=O)N[CH-][N+](=O)[O-])c1", "deprotonation_enthalpy_kcal_per_mol": 332.9}
{"substituent": "formyl", "molecule": "NCc1cccc(S(=O)(=O)NCC=O)c1", "product": "NCc1cccc(S(=O)(=O)N[CH-]C=O)c1", "deprotonation_enthalpy_kcal_per_mol": 334.8}
{"substituent": "acetyl", "molecule": "CC(=O)CNS(=O)(=O)c1cccc(CN)c1", "product": "CC(=O)[CH-]NS(=O)(=O)c1cccc(CN)c1", "deprotonation_enthalpy_kcal_per_mol": 338.4}
{"substituent": "carboxy", "molecule": "NCc1cccc(S(=O)(=O)NCC(=O)O)c1", "product": "NCc1cccc(S(=O)(=O)N[CH-]C(=O)O)c1", "deprotonation_enthalpy_kcal_per_mol": 345.0}
{"substituent": "methylsulfonyl", "molecule": "CS(=O)(=O)CNS(=O)(=O)c1cccc(CN)c1", "product": "CS(=O)(=O)[CH-]NS(=O)(=O)c1cccc(CN)c1", "deprotonation_enthalpy_kcal_per_mol": 347.4}
{"substituent": "carbamoyl", "molecule": "NCc1cccc(S(=O)(=O)NCC(N)=O)c1", "product": "NCc1cccc(S(=O)(=O)N[CH-]C(N)=O)c1", "deprotonation_enthalpy_kcal_per_mol": 349.1}
{"substituent": "cyano", "molecule": "N#CCNS(=O)(=O)c1cccc(CN)c1", "product": "N#C[CH-]NS(=O)(=O)c1cccc(CN)c1", "deprotonation_enthalpy_kcal_per_mol": 349.5}
{"substituent": "methoxycarbonyl", "molecule": "COC(=O)CNS(=O)(=O)c1cccc(CN)c1", "product": "COC(=O)[CH-]NS(=O)(=O)c1cccc(CN)c1", "deprotonation_enthalpy_kcal_per_mol": 351.0}